Calculated geometry (isolated molecules, Å, at the energy minimum):

CS[C@H]1C[C@@H](C(F)F)[C@@H]([N+](=O)[O-])CNO1, C7H12F2N2O3S:

Rotational constants (GHz): 0.737, 0.379, 0.305

27
CS[C@H]1C[C@@H](C(F)F)[C@@H]([N+](=O)[O-])CNO1 C7H12F2N2O3S
C -2.173 2.428 2.470
S -0.708 2.450 1.421
C -1.001 0.916 0.522
C -0.067 0.865 -0.681
C 0.049 -0.550 -1.266
C 0.190 -0.490 -2.776
F 0.390 -1.741 -3.275
F -0.989 -0.047 -3.295
C 1.096 -1.438 -0.592
N 2.492 -0.840 -0.668
O 3.337 -1.288 0.086
O 2.701 0.012 -1.519
C 0.769 -1.765 0.855
N 0.470 -0.547 1.589
O -0.907 -0.246 1.333
H -2.109 3.294 3.124
H -2.193 1.525 3.073
H -3.079 2.500 1.872
H -2.044 0.899 0.200
H 0.914 1.246 -0.406
H -0.472 1.538 -1.436
H -0.899 -1.074 -1.108
H 0.985 0.153 -3.139
H 1.198 -2.367 -1.154
H -0.073 -2.461 0.871
H 1.633 -2.238 1.315
H 0.490 -0.732 2.584

CC(C)[C@H]1C(=O)N[C@H]1B(O)O, C6H12BNO3:

Rotational constants (GHz): 1.484, 0.895, 0.698

23
CC(C)[C@H]1C(=O)N[C@H]1B(O)O C6H12BNO3
C 1.054 1.277 0.422
C -0.310 1.165 -0.252
C -0.409 2.169 -1.396
C -0.590 -0.232 -0.793
C 0.563 -0.962 -1.500
O 1.237 -0.767 -2.475
N 0.551 -1.993 -0.579
C -0.643 -1.487 0.146
B -0.447 -1.322 1.703
O -1.482 -0.836 2.437
O 0.712 -1.677 2.323
H 1.169 0.596 1.264
H 1.850 1.067 -0.295
H 1.202 2.289 0.798
H -1.086 1.390 0.485
H 0.316 1.927 -2.174
H -0.205 3.179 -1.041
H -1.403 2.161 -1.845
H -1.463 -0.202 -1.446
H 0.817 -2.948 -0.763
H -1.540 -2.072 -0.068
H -1.266 -0.778 3.370
H 1.376 -1.944 1.681

CC(C)[C@H]1C(=O)N[C@@H]1B(O)O, C6H12BNO3:

Rotational constants (GHz): 1.421, 0.861, 0.587

23
CC(C)[C@H]1C(=O)N[C@@H]1B(O)O C6H12BNO3
C -1.188 -1.372 -1.138
C -0.207 -0.233 -1.385
C 0.824 -0.611 -2.441
C 0.483 0.153 -0.088
C 1.261 1.478 -0.094
O 2.112 1.977 -0.781
N 0.570 1.947 1.006
C -0.397 0.820 1.024
B -0.475 0.046 2.395
O -1.488 -0.836 2.594
O 0.478 0.218 3.350
H -0.654 -2.260 -0.796
H -1.927 -1.116 -0.379
H -1.715 -1.632 -2.056
H -0.763 0.643 -1.737
H 1.378 -1.497 -2.126
H 0.335 -0.842 -3.387
H 1.537 0.195 -2.603
H 1.093 -0.677 0.279
H 0.406 2.916 1.235
H -1.371 1.094 0.616
H -1.418 -1.284 3.440
H 1.125 0.872 3.072

S/C=C/[C@H]1C[C@H]1[C@H]1CO1, C7H10OS:

Rotational constants (GHz): 2.824, 0.645, 0.562

19
S/C=C/[C@H]1C[C@H]1[C@H]1CO1 C7H10OS
S -2.098 1.470 3.255
C -1.326 0.139 2.413
C -0.909 0.124 1.144
C -0.275 -1.058 0.532
C -0.471 -1.340 -0.940
C 0.870 -0.897 -0.446
C 1.383 0.457 -0.793
C 1.478 0.899 -2.184
O 0.443 1.392 -1.329
H -2.069 2.335 2.236
H -1.210 -0.733 3.045
H -1.031 1.001 0.520
H -0.212 -1.924 1.177
H -1.045 -0.611 -1.493
H -0.593 -2.367 -1.248
H 1.646 -1.649 -0.382
H 2.065 0.902 -0.076
H 1.136 0.228 -2.962
H 2.220 1.633 -2.469